Bonds broken and formed (calculated, isolated molecules, 298.15 K, bond dissociation enthalpies in kcal/mol, ±0.5 kcal/mol)

COCC(O)CP(=O)(O)O + OO -> O=P(O)(O)O + COCC(O)CO; broken P-C in COCC(O)CP(=O)(O)O 96.4, O-O in OO 50.1; formed P-O in O=P(O)(O)O 123.3, C-O in COCC(O)CO 96.4; ΔH 146.5 - 219.7 = -73.2 kcal/mol

FCC=NCCl + N -> NCl + CN=CCF; broken Cl-C in FCC=NCCl 70.7, N-H in N 107.2; formed Cl-N in NCl 61.3, C-H in CN=CCF 88.8; ΔH 177.9 - 150.1 = 27.8 kcal/mol

O=CCC=CC(=O)CC(F)(F)F + C -> CC(=O)CC=CC(=O)CC(F)(F)F + [H][H]; broken C-H in O=CCC=CC(=O)CC(F)(F)F 89.7, C-H in C 104.7; formed C-C in CC(=O)CC=CC(=O)CC(F)(F)F 85.5, H-H in [H][H] 104.1; ΔH 194.4 - 189.6 = 4.8 kcal/mol

ON1CCCO1 + Br -> BrN1CCCO1 + O; broken N-O in ON1CCCO1 54.7, Br-H in Br 87.2; formed N-Br in BrN1CCCO1 36.0, O-H in O 118.6; ΔH 141.9 - 154.6 = -12.7 kcal/mol

CCCC(=O)CCl + Br -> O=C(CCl)CCCBr + [H][H]; broken C-H in CCCC(=O)CCl 101.5, Br-H in Br 87.2; formed C-Br in O=C(CCl)CCCBr 72.1, H-H in [H][H] 104.1; ΔH 188.7 - 176.2 = 12.5 kcal/mol

CSc1nc(C(C)=O)cc(C(C)C)n1 + F -> CC(C)F + CSc1nccc(C(C)=O)n1; broken C-C in CSc1nc(C(C)=O)cc(C(C)C)n1 99.2, F-H in F 136.3; formed C-F in CC(C)F 115.3, C-H in CSc1nccc(C(C)=O)n1 107.1; ΔH 235.5 - 222.4 = 13.1 kcal/mol